**Acidities, calculated (isolated molecules, 298.15 K, ±2 kJ/mol)**

OCCc1cc(O)on1:

ion formed: atom; deprotonation enthalpy (kJ/mol)
- [O-]c1cc(CCO)no1: O; 1356
- [O-]CCc1cc(O)on1: O; 1536

C#CCC(C)(C)OB(O)c1csnn1:

- C#CCC(C)(C)OB([O-])c1csnn1: O; 1435
- [C-]#CCC(C)(C)OB(O)c1csnn1: C; 1550

CCCC(O)C[N+](=O)[O-]:

- CCCC(O)[CH-][N+](=O)[O-]: C; 1453
- CCCC([O-])C[N+](=O)[O-]: O; 1498

CC(C(=O)NCCl)C(C)(C)C:

- CC(C(=O)[N-]CCl)C(C)(C)C: N; 1449
- C[C-](C(=O)NCCl)C(C)(C)C: C; 1535

CC(C)(C)CNc1cccc(C(C)(C)C)c1:

- CC(C)(C)C[N-]c1cccc(C(C)(C)C)c1: N; 1507

Cc1ccc(CC(=O)NCCC#N)cc1:

- Cc1ccc(CC(=O)[N-]CCC#N)cc1: N; 1451
- Cc1ccc([CH-]C(=O)NCCC#N)cc1: C; 1493
- Cc1ccc(CC(=O)NC[CH-]C#N)cc1: C; 1526

COCNS(C)(=O)=O:

- COC[N-]S(C)(=O)=O: N; 1437
- [CH2-]S(=O)(=O)NCOC: C; 1531